Reaction enthalpies from bond strengths, calculated (isolated molecules, 298.15 K, bond dissociation enthalpies in kcal/mol, ±0.5 kcal/mol):

CC(=O)CCC(N)=S + methane (C) → ethane (CC) + NC(=S)CCC=O: ΔH 10.6 kcal/mol
  broken: C-C in CC(=O)CCC(N)=S 86.8, C-H in methane (C) 104.7
  formed: C-C in ethane (CC) 90.0, C-H in NC(=S)CCC=O 90.9

CC(=O)Oc1cccc(C(=O)NCC#N)c1 + water (O) → CC(=O)Oc1cccc(C(=O)O)c1 + N#CCN: ΔH 3.0 kcal/mol
  broken: C-N in CC(=O)Oc1cccc(C(=O)NCC#N)c1 96.8, O-H in water (O) 118.6
  formed: C-O in CC(=O)Oc1cccc(C(=O)O)c1 109.7, N-H in N#CCN 102.7

C#CCCC=C=CC(N)=O + methane (C) → CCCC=C=CC(N)=O + acetylene (C#C): ΔH 7.7 kcal/mol
  broken: C-C in C#CCCC=C=CC(N)=O 126.2, C-H in methane (C) 104.7
  formed: C-C in CCCC=C=CC(N)=O 90.0, C-H in acetylene (C#C) 133.2